Computed conformers of CO[C@@H]1C[C@H](O)CC[C@@H]([Si](C)(C)C[N+](=O)[O-])C1 (isolated molecules, atoms numbered as in the SMILES, hydrogens last, machine-learned potential, ±0.4 kJ/mol):

{"conformer": "1", "shape": "C1-O2-C3-C4 -168°; C4-C5-O6-H25 -24°; C8-C9-Si10-C11 -166°; C9-Si10-C13-N14 -53°; Si10-C13-N14-O15 96°; hydrogen bond O6-H···O2 1.98 Å", "relative_energy_kj_per_mol": 0.00}
{"conformer": "2", "shape": "C1-O2-C3-C4 -168°; C4-C5-O6-H25 -57°; C8-C9-Si10-C11 63°; C9-Si10-C13-N14 -159°; Si10-C13-N14-O15 -77°; hydrogen bond O6-H···O2 2.11 Å", "relative_energy_kj_per_mol": 2.51}
{"conformer": "3", "shape": "C1-O2-C3-C4 -162°; C4-C5-O6-H25 -41°; C8-C9-Si10-C11 -67°; C9-Si10-C13-N14 168°; Si10-C13-N14-O15 83°; hydrogen bond O6-H···O2 2.01 Å", "relative_energy_kj_per_mol": 3.97}
{"conformer": "4", "shape": "C1-O2-C3-C4 -79°; C4-C5-O6-H25 -52°; C8-C9-Si10-C11 52°; C9-Si10-C13-N14 -175°; Si10-C13-N14-O15 93°; hydrogen bond O6-H···O2 2.09 Å", "relative_energy_kj_per_mol": 6.82}
{"conformer": "5", "shape": "C1-O2-C3-C4 -81°; C4-C5-O6-H25 -51°; C8-C9-Si10-C11 -66°; C9-Si10-C13-N14 -79°; Si10-C13-N14-O15 103°; hydrogen bond O6-H···O2 2.07 Å", "relative_energy_kj_per_mol": 8.40}